**Dissociation curves of C=NC and CO (methanol), N···H, computed (gas phase, molecules kept rigid in the shapes that they have in contact, zero with the same shapes far apart, ±0.1 kcal/mol)**

distance (Å)	energy (kcal/mol)
1.54	-2.2
1.74	-6.4
1.94	-7.3
2.14	-6.8
2.34	-5.9
2.64	-4.4
2.94	-3.2
3.44	-1.9
3.94	-1.2
4.94	-0.5
5.94	-0.3
7.94	-0.1